# Conformers of CC(=O)N[C@H]1C[C@H]2CCCS[C@H]2CN1, computed (gas phase, atoms numbered as in the SMILES, hydrogens last, ±0.4 kJ/mol)

conformer	shape	relative energy (kJ/mol)
1	C1-C2-N4-C5 176°; C2-N4-C5-C6 170°	0.0
2	C1-C2-N4-C5 177°; C2-N4-C5-C6 174°	1.3
3	C1-C2-N4-C5 -179°; C2-N4-C5-C6 97°	3.9
4	C1-C2-N4-C5 -176°; C2-N4-C5-C6 73°	12.1
5	C1-C2-N4-C5 180°; C2-N4-C5-C6 79°	12.6